## Computed bond dissociation enthalpies (isolated molecules, 298.15 K, from a machine-learned potential, ±0.02 eV)

### FC(F)(F)N1CCC(Br)C1

bond: radicals formed, bond dissociation enthalpy (eV)
- C-Br: FC(F)(F)N1C[CH]CC1 + [Br], 2.917
- C-H: FC(F)(F)N1[CH]C(Br)CC1 + [H], 3.782
- C-N: F[C](F)F + BrC1CC[N]C1, 4.016
- C-H: FC(F)(F)N1[CH]CC(Br)C1 + [H], 4.047
- C-H: FC(F)(F)N1CC[C](Br)C1 + [H], 4.178
- C-H: FC(F)(F)N1C[CH]C(Br)C1 + [H], 4.202
- C-F: [F] + F[C](F)N1CCC(Br)C1, 5.424

### C=C(C=CB(O)O)S(C)=O

- C-S: C=[C]C=CB(O)O + C[S]=O, 2.258
- C-S: C=C(C=CB(O)O)[S]=O + [CH3], 2.358
- C-H: C=C([C]=CB(O)O)S(C)=O + [H], 4.127
- C-H: [CH2]S(=O)C(=C)C=CB(O)O + [H], 4.437
- C-H: C=C(C=[C]B(O)O)S(C)=O + [H], 4.515
- C-H: [CH]=C(C=CB(O)O)S(C)=O + [H], 4.830
- C-C: C=[C]S(C)=O + [CH]=CB(O)O, 4.868
- C-B: [CH]=CC(=C)S(C)=O + O[B]O, 5.054
- O-H: C=C(C=CB([O])O)S(C)=O + [H], 5.134
- B-O: C=C(C=C[B]O)S(C)=O + [OH], 6.591

### CC(=N)OCC(F)F

- C-O: CC(=N)[O] + [CH2]C(F)F, 3.479
- C-C: [CH2]OC(C)=N + F[CH]F, 4.042
- C-H: [CH2]C(=N)OCC(F)F + [H], 4.182
- C-C: [CH3] + N=[C]OCC(F)F, 4.198
- C-O: C[C]=N + [O]CC(F)F, 4.289
- C-H: CC(=N)O[CH]C(F)F + [H], 4.305
- N-H: CC(=[N])OCC(F)F + [H], 4.312
- C-H: CC(=N)OC[C](F)F + [H], 4.435
- C-F: CC(=N)OC[CH]F + [F], 5.199

### CC(=O)Nc1ccc2ccc(O)nc2c1

- C-N: C[C]=O + [NH]c1ccc2ccc(O)nc2c1, 3.586
- C-C: [CH3] + O=[C]Nc1ccc2ccc(O)nc2c1, 3.816
- N-H: CC(=O)[N]c1ccc2ccc(O)nc2c1 + [H], 4.179
- O-H: CC(=O)Nc1ccc2ccc([O])nc2c1 + [H], 4.217
- C-H: [CH2]C(=O)Nc1ccc2ccc(O)nc2c1 + [H], 4.248
- C-N: CC([NH])=O + Oc1ccc2cc[c]cc2n1, 4.772
- C-H: CC(=O)Nc1c[c]c2ccc(O)nc2c1 + [H], 4.897
- C-H: CC(=O)Nc1ccc2[c]cc(O)nc2c1 + [H], 4.903
- C-H: CC(=O)Nc1[c]cc2ccc(O)nc2c1 + [H], 4.929
- C-H: CC(=O)Nc1ccc2c[c]c(O)nc2c1 + [H], 4.984
- C-O: CC(=O)Nc1ccc2cc[c]nc2c1 + [OH], 4.986
- C-H: CC(=O)Nc1[c]c2nc(O)ccc2cc1 + [H], 5.003